Geometry (calculated, gas phase, Å, at the energy minimum)

35
C13H18N2O2
H 4.144 -4.496 2.503
C -1.952 2.777 -0.020
O 0.648 -0.423 2.480
C 3.507 -2.617 2.074
H -1.286 3.442 -0.569
H -3.959 2.552 -1.799
C -3.059 2.018 -2.105
C -0.633 0.557 -2.534
H -2.750 0.292 0.863
C -1.027 0.794 -1.219
O 3.935 -2.591 0.930
H -1.233 0.906 -3.360
H 2.659 -1.324 0.246
H -2.455 2.698 -2.706
C 1.620 -0.864 1.893
H -1.459 2.495 0.909
N 3.674 -3.691 2.876
C 0.547 -0.136 -2.802
N 1.815 -0.855 0.554
H 2.259 -1.138 -1.978
C 2.784 -1.444 2.699
H -3.364 1.181 -2.732
H -4.144 1.155 0.207
H 0.844 -0.314 -3.826
C 0.956 -0.369 -0.448
H 3.276 -3.732 3.793
H 3.521 -0.647 2.817
H -0.496 0.483 0.851
H -3.494 -0.255 -0.641
C -2.305 1.547 -0.864
H 2.386 -1.680 3.682
C -3.227 0.626 -0.058
C -0.220 0.322 -0.177
H -2.859 3.329 0.233
C 1.343 -0.599 -1.771
SMILES: CC(C)(C)c1cccc(NC(=O)CC(N)=O)c1

26
C10H14O2
H 1.029 1.249 -0.098
H -2.136 3.021 -0.233
H 1.966 -3.245 0.983
C -1.094 1.046 0.176
O 0.653 2.210 -2.407
C 0.199 0.721 -0.572
H 2.267 -2.934 -2.087
H 2.201 -0.746 0.573
H 2.690 -4.431 -1.097
H -1.738 2.756 2.678
C 0.066 1.246 -1.980
H -0.275 -1.382 -1.097
C -1.442 2.528 0.444
H -0.534 3.127 0.517
C 1.474 -1.341 0.032
O 0.775 -3.588 -0.726
C 0.446 -0.755 -0.582
H -3.022 1.889 1.818
H -0.126 0.928 2.124
C 1.693 -2.804 0.030
C -1.124 0.806 1.701
C -1.955 2.102 1.837
H -0.652 0.696 -2.619
H -1.551 -0.126 2.063
C 2.127 -3.510 -1.182
H -1.937 0.538 -0.300
SMILES: O=C[C@H](/C=C/[C@@H]1CO1)C1CCC1

26
C10H14O2
C -1.608 1.646 1.844
H -1.372 2.648 2.199
O 2.428 -0.437 2.338
C 0.898 -0.384 0.475
C 0.132 -1.518 -2.409
H -2.669 1.458 1.991
C -0.605 0.609 2.394
H -1.564 0.605 -0.081
H -1.840 -1.688 -3.400
C -1.247 -1.111 -2.702
H 2.427 -1.911 0.974
C 1.172 -0.523 -2.062
C 0.240 0.821 1.118
H -1.040 -0.392 2.404
H -0.900 2.248 -0.232
H 0.159 -1.176 0.338
C 2.002 -0.956 1.335
C 1.493 -0.033 -0.862
O -0.922 -1.789 -1.486
H 0.979 1.605 1.289
H -1.514 -0.069 -2.579
H -0.128 0.802 3.351
H 1.727 -0.162 -2.922
H 2.277 0.717 -0.828
C -1.021 1.397 0.436
H 0.495 -2.404 -2.922
SMILES: O=C[C@H](/C=C\[C@@H]1CO1)C1CCC1

26
C10H14OS
C 0.308 1.849 -0.176
H -0.065 2.866 -0.047
H 1.282 1.911 1.752
H -4.045 0.505 -1.166
C -1.207 -0.677 -2.583
C -2.990 0.388 -1.373
H 1.091 -2.966 2.004
H 0.505 -0.820 0.637
H -0.332 1.208 1.788
C -2.061 1.167 -0.694
H -2.398 1.889 0.040
H 0.778 -0.010 -2.099
C 1.928 -2.431 2.446
H -3.287 -1.145 -2.848
H 1.240 1.910 -0.737
S 1.463 -0.731 2.822
H -0.868 -1.392 -3.319
C 0.592 1.259 1.209
H 2.199 -2.905 3.386
C -2.565 -0.539 -2.320
O 2.375 -0.175 0.359
H 3.058 0.282 0.860
C -0.280 0.105 -1.901
H 2.779 -2.449 1.772
C 1.193 -0.137 1.135
C -0.695 1.037 -0.950
SMILES: CS[C@H](O)CCc1ccccc1

20
C8H10F2
H 1.036 2.761 -0.910
H 0.100 -2.561 0.117
C -1.038 2.212 -1.268
H 1.316 -2.944 2.245
H 0.572 -0.003 1.809
C 0.638 -1.061 1.582
H -1.625 1.367 -1.614
C -1.197 -0.793 -0.196
C 1.238 -1.883 2.444
C 0.876 0.665 -0.846
H 1.942 0.563 -0.672
C 0.108 -0.605 -0.911
F -1.644 2.717 -0.152
H -1.964 -1.385 -0.672
C 0.034 -1.500 0.313
F -1.106 3.188 -2.215
H 1.659 -1.517 3.368
C 0.388 1.898 -0.986
H -1.558 0.028 0.407
H 0.225 -1.147 -1.841
SMILES: C=C[C@H]1C[C@H]1/C=C\C(F)F

20
C8H10F2
C -0.530 -1.219 -0.494
H -1.174 -0.776 -1.238
C -0.411 1.067 0.749
H 0.131 -0.864 1.571
C -1.326 1.702 0.016
F -2.892 3.375 0.478
H 0.140 1.639 1.490
H 1.157 0.009 -1.168
C -0.041 -0.356 0.631
C 0.905 -0.791 -0.483
H 2.760 -3.681 0.052
H -0.975 3.612 0.962
F -1.339 3.816 -0.985
C 2.005 -1.733 -0.182
H 0.996 -3.566 -0.477
C -1.581 3.153 0.182
H 2.952 -1.278 0.084
H -0.758 -2.246 -0.256
H -1.930 1.199 -0.728
C 1.912 -3.063 -0.202
SMILES: C=C[C@H]1C[C@@H]1/C=C/C(F)F